Electron affinities of radicals, computed (gas phase, 298.15 K, from a machine-learned potential, ±1.9 kJ/mol)

radical	anion	electron affinity (kJ/mol)
COc1cc([NH])no1	COc1cc([NH-])no1	187